Bond strengths, calculated (isolated molecules, 298.15 K, ±0.5 kcal/mol):

BrCCCC1CCC1

bond: radicals formed | bond dissociation enthalpy (kcal/mol)
- C-Br: bromine atom ([Br]) + [CH2]CCC1CCC1 | 71.5
- C-C: [CH2]CBr + [CH2]C1CCC1 | 86.5
- C-C: [CH2]Br + [CH2]CC1CCC1 | 90.0
- C-C: [CH2]CCBr + [CH]1CCC1 | 90.6
- C-H: BrC[CH]CC1CCC1 + hydrogen atom ([H]) | 95.8
- C-H: BrCCC[C]1CCC1 + hydrogen atom ([H]) | 98.0
- C-H: BrCC[CH]C1CCC1 + hydrogen atom ([H]) | 98.3
- C-H: Br[CH]CCC1CCC1 + hydrogen atom ([H]) | 98.7
- C-H: BrCCCC1C[CH]C1 + hydrogen atom ([H]) | 100.1
- C-H: BrCCCC1[CH]CC1 + hydrogen atom ([H]) | 100.4

C#CCCCC

- C-C: C#C[CH2] + [CH2]CC | 78.5
- C-H: C#C[CH]CCC + hydrogen atom ([H]) | 89.4
- C-C: C#CCC[CH2] + methyl radical ([CH3]) | 89.6
- C-C: C#CC[CH2] + ethyl radical ([CH2]C) | 89.6
- C-H: C#CCC[CH]C + hydrogen atom ([H]) | 98.8
- C-H: C#CC[CH]CC + hydrogen atom ([H]) | 99.9
- C-H: C#CCCC[CH2] + hydrogen atom ([H]) | 101.4
- C-C: [C]#C + [CH2]CCC | 125.2
- C-H: [C]#CCCCC + hydrogen atom ([H]) | 133.1

C#CCCCCC1CC1

- C-C: C#C[CH2] + [CH2]CCC1CC1 | 78.5
- C-C: C#CCC[CH2] + [CH2]C1CC1 | 86.4
- C-H: C#C[CH]CCCC1CC1 + hydrogen atom ([H]) | 88.7
- C-C: C#CC[CH2] + [CH2]CC1CC1 | 90.1
- C-H: C#CCCC[CH]C1CC1 + hydrogen atom ([H]) | 96.8
- C-C: C#CCCC[CH2] + [CH]1CC1 | 98.2
- C-H: C#CCC[CH]CC1CC1 + hydrogen atom ([H]) | 99.1
- C-H: C#CC[CH]CCC1CC1 + hydrogen atom ([H]) | 99.8
- C-H: C#CCCCC[C]1CC1 + hydrogen atom ([H]) | 106.0
- C-H: C#CCCCCC1[CH]C1 + hydrogen atom ([H]) | 108.8
- C-C: [C]#C + [CH2]CCCC1CC1 | 125.3
- C-H: [C]#CCCCCC1CC1 + hydrogen atom ([H]) | 133.1

C#CCCCCCC#N

- C-C: C#C[CH2] + [CH2]CCCC#N | 78.5
- C-C: C#CCCC[CH2] + [CH2]C#N | 83.5
- C-H: C#C[CH]CCCCC#N + hydrogen atom ([H]) | 89.1
- C-C: C#CC[CH2] + [CH2]CCC#N | 90.6
- C-C: C#CCC[CH2] + [CH2]CC#N | 90.9
- C-H: C#CCCCC[CH]C#N + hydrogen atom ([H]) | 93.8
- C-H: C#CC[CH]CCCC#N + hydrogen atom ([H]) | 99.8
- C-H: C#CCC[CH]CCC#N + hydrogen atom ([H]) | 100.2
- C-H: C#CCCC[CH]CC#N + hydrogen atom ([H]) | 100.4
- C-C: C#CCCCC[CH2] + [C]#N | 121.5
- C-C: [C]#C + [CH2]CCCCC#N | 125.4
- C-H: [C]#CCCCCCC#N + hydrogen atom ([H]) | 133.2

C#CCCCCCC=C

- C-C: C#CCCC[CH2] + allyl radical ([CH2]C=C) | 74.5
- C-C: C#C[CH2] + [CH2]CCCC=C | 78.6
- C-H: C#CCCCC[CH]C=C + hydrogen atom ([H]) | 85.5
- C-H: C#C[CH]CCCCC=C + hydrogen atom ([H]) | 89.1
- C-C: C#CCC[CH2] + [CH2]CC=C | 89.3
- C-C: C#CC[CH2] + [CH2]CCC=C | 90.1
- C-H: C#CCC[CH]CCC=C + hydrogen atom ([H]) | 99.0
- C-H: C#CCCC[CH]CC=C + hydrogen atom ([H]) | 99.5
- C-H: C#CC[CH]CCCC=C + hydrogen atom ([H]) | 100.1
- C-C: C#CCCCC[CH2] + vinyl radical ([CH]=C) | 100.3
- C-H: C#CCCCCC[C]=C + hydrogen atom ([H]) | 107.9
- C-H: [CH]=CCCCCCC#C + hydrogen atom ([H]) | 111.1
- C-C: [C]#C + [CH2]CCCCC=C | 125.3
- C-H: [C]#CCCCCCC=C + hydrogen atom ([H]) | 133.1

C#CCCCCCF

- C-C: C#C[CH2] + [CH2]CCCF | 78.6
- C-H: C#C[CH]CCCCF + hydrogen atom ([H]) | 88.8
- C-C: C#CC[CH2] + [CH2]CCF | 90.3
- C-C: C#CCC[CH2] + [CH2]CF | 90.3
- C-C: C#CCCC[CH2] + [CH2]F | 91.9
- C-H: C#CCCCC[CH]F + hydrogen atom ([H]) | 99.5
- C-H: C#CCC[CH]CCF + hydrogen atom ([H]) | 99.6
- C-H: C#CC[CH]CCCF + hydrogen atom ([H]) | 100.1
- C-H: C#CCCC[CH]CF + hydrogen atom ([H]) | 100.2
- C-F: C#CCCCC[CH2] + fluorine atom ([F]) | 113.2
- C-C: [C]#C + [CH2]CCCCF | 125.3
- C-H: [C]#CCCCCCF + hydrogen atom ([H]) | 133.1